Computed enthalpies of isomers (gas phase, 298.15 K)

**C3H7NO2 (±0.7 kJ/mol)**

isomer: relative enthalpy (kJ/mol)
O/C=N/CCO: 0
O/C=N\CCO: 6

**C11H9F3O (±3 kJ/mol)**

CCc1cc2ccc(C(F)(F)F)cc2o1: 0
C=C[C@@H](C=O)c1ccc(C(F)(F)F)cc1: 90
OCC=C=Cc1ccc(C(F)(F)F)cc1: 164
FC(F)(F)C1=C[C@@H](Oc2ccccc2)C1: 182
OC[C@@H]1C=C1c1ccc(C(F)(F)F)cc1: 236